**Proton affinities of N#CCNC(=O)OCC(=O)O, computed (isolated molecules, 298.15 K, ±2 kJ/mol)**

{"ion_formed": "N#CCNC(=[OH+])OCC(=O)O", "atom": "O", "proton_affinity_kj_per_mol": 844}
{"ion_formed": "N#CCNC(=O)[OH+]CC(=O)O", "atom": "O", "proton_affinity_kj_per_mol": 739}